**Conformers (computed, gas phase, atoms numbered as in the SMILES, hydrogens last, machine-learned potential, ±0.4 kJ/mol)**

C[P@@](CS(=O)(=O)CCCO)c1nnns1:

| conformer | shape | relative energy (kJ/mol) |
| --- | --- | --- |
| 1 | C1-P2-C3-S4 34°; P2-C3-S4-O5 -88°; C3-S4-C7-C8 -100°; S4-C7-C8-C9 55°; C7-C8-C9-O10 47°; hydrogen bond O10-H···N12 2.30 Å | 0.00 |
| 2 | C1-P2-C3-S4 33°; P2-C3-S4-O5 -82°; C3-S4-C7-C8 49°; S4-C7-C8-C9 62°; C7-C8-C9-O10 -78°; hydrogen bond O10-H···O5 1.92 Å | 4.18 |
| 3 | C1-P2-C3-S4 33°; P2-C3-S4-O5 47°; C3-S4-C7-C8 -177°; S4-C7-C8-C9 -74°; C7-C8-C9-O10 84°; hydrogen bond O10-H···O6 1.93 Å | 9.77 |
| 4 | C1-P2-C3-S4 33°; P2-C3-S4-O5 46°; C3-S4-C7-C8 64°; S4-C7-C8-C9 177°; C7-C8-C9-O10 -60° | 13.23 |
| 5 | C1-P2-C3-S4 34°; P2-C3-S4-O5 45°; C3-S4-C7-C8 -69°; S4-C7-C8-C9 -172°; C7-C8-C9-O10 -176° | 14.98 |

C=Cc1ncsc1NC(=O)[C@@]1(C(F)F)[C@H](C[N+](=O)[O-])[C@H]1OC:

| conformer | shape | relative energy (kJ/mol) |
| --- | --- | --- |
| 1 | C1-C2-C3-N4 0°; S6-C7-N8-C9 -3°; C7-N8-C9-O10 0°; N8-C9-C11-C12 162°; C9-C11-C12-F13 86°; hydrogen bond N8-H···O21 1.86 Å | 0.00 |
| 2 | C1-C2-C3-N4 -2°; S6-C7-N8-C9 -2°; C7-N8-C9-O10 -1°; N8-C9-C11-C12 164°; C9-C11-C12-F13 85°; hydrogen bond N8-H···O21 1.85 Å | 0.45 |
| 3 | C1-C2-C3-N4 -152°; S6-C7-N8-C9 3°; C7-N8-C9-O10 1°; N8-C9-C11-C12 166°; C9-C11-C12-F13 85°; hydrogen bond N8-H···O21 1.87 Å | 3.28 |
| 4 | C1-C2-C3-N4 150°; S6-C7-N8-C9 -5°; C7-N8-C9-O10 -3°; N8-C9-C11-C12 145°; C9-C11-C12-F13 175°; hydrogen bond N8-H···O21 1.86 Å | 5.16 |
| 5 | C1-C2-C3-N4 -1°; S6-C7-N8-C9 -1°; C7-N8-C9-O10 -2°; N8-C9-C11-C12 149°; C9-C11-C12-F13 -67°; hydrogen bond N8-H···O21 1.87 Å | 5.36 |